# Deprotonation enthalpies of CSCOCOC(C)=O (calculated, isolated molecules, 298.15 K, ±0.5 kcal/mol)

ion formed	atom	deprotonation enthalpy (kcal/mol)
[CH2-]C(=O)OCOCSC	C	362.2